Geometry, computed (gas phase, Å, at the energy minimum)

27
C9H16OS
H 4.138 3.116 1.894
H -1.250 1.267 -0.494
H 0.592 0.179 -1.928
H -1.992 -1.099 -3.158
C 0.255 -0.810 -1.617
H -1.504 -2.889 -1.499
H -1.794 0.604 -2.734
H 0.368 -1.492 -2.461
H 1.864 -0.290 2.133
C 2.758 1.570 1.519
S -0.889 -0.740 2.466
H -2.666 -2.174 -0.375
C -0.533 0.137 1.135
H 2.843 2.852 3.186
H 3.194 1.295 0.566
C -1.204 -0.781 -1.169
C 1.599 0.758 1.982
H 0.912 -1.155 -0.818
H -3.134 -0.328 -2.055
O 0.596 0.821 0.952
C -1.426 0.279 -0.063
H -2.460 0.220 0.273
C -1.621 -2.168 -0.689
H -1.018 -2.500 0.154
H 1.181 1.137 2.914
C -2.084 -0.374 -2.349
C 3.273 2.566 2.235

Structure: C=CCOC(=S)CC(C)(C)C

19
C9H7BrOS
C 0.822 0.669 -0.242
C 1.565 1.894 -0.158
H -3.018 0.442 1.164
H 1.293 2.740 0.454
C -0.314 -1.832 -0.682
Br 3.919 3.231 -1.155
H -3.606 -1.003 2.015
C -2.722 -0.480 1.667
C 2.665 1.863 -0.949
S 2.870 0.388 -1.825
H 1.315 -2.216 -2.012
C -0.370 0.330 0.424
H -2.081 -0.240 2.517
H -0.786 -2.792 -0.825
C 1.420 -0.250 -1.117
O -2.073 -1.362 0.773
C 0.853 -1.509 -1.339
H -0.825 1.042 1.095
C -0.926 -0.916 0.196

Structure: COc1ccc2sc(Br)cc2c1

47
C18H23N5O
H 1.613 2.376 1.034
H 0.397 5.958 1.461
N 0.872 -5.899 -4.528
C 0.402 4.868 1.492
C 0.043 -0.198 0.789
H 1.250 1.117 2.714
H -1.453 -0.235 2.333
H -0.966 2.886 -0.471
C -0.558 2.279 2.968
C -0.364 -0.212 2.258
N 0.600 -1.864 -0.882
H -1.477 4.730 2.554
C -0.292 -4.995 -2.612
H -0.011 -1.145 2.702
C 1.021 2.787 0.213
H 0.075 3.042 3.426
C -0.945 -6.911 -3.574
C -1.092 2.815 1.618
H -1.753 0.666 0.023
C 1.630 -3.854 -3.552
O -1.185 -2.246 0.484
C 0.548 -2.955 -1.736
H -1.604 -7.766 -3.636
N 0.033 -6.892 -4.531
H 2.127 4.649 0.209
C -0.680 0.869 -0.041
C -0.434 2.335 0.316
H -0.401 0.737 -1.091
H 1.123 -0.024 0.728
H 0.278 0.688 4.091
N -1.163 -6.037 -2.624
C -1.030 4.350 1.632
H 0.594 4.705 -0.644
H 0.985 4.588 2.373
H 1.351 -1.228 -1.095
H -2.144 2.524 1.546
C 0.727 -4.945 -3.578
H -1.630 4.739 0.804
N 1.548 -2.896 -2.669
H 2.421 -3.806 -4.290
H -1.424 2.193 3.629
H -1.153 -3.972 -0.903
C -0.385 -3.966 -1.658
C 0.217 0.963 3.036
H 1.461 2.412 -0.716
C -0.257 -1.540 0.150
C 1.090 4.312 0.248

Structure: O=C(Nc1cc2ncnnc2cn1)[C@@H]1CCC[C@H]2CCCC[C@H]2C1